**Calculated conformers of COC(=O)c1nc2ccc(C(C)C)cc2[nH]1 (isolated molecules, atoms numbered as in the SMILES, hydrogens last, from a machine-learned potential, ±0.1 kcal/mol)**

conformer: shape | relative energy (kcal/mol)
1: C1-O2-C3-O4 0°; O2-C3-C5-N6 0°; C9-C10-C11-C12 62° | 0.00
2: C1-O2-C3-O4 0°; O2-C3-C5-N6 0°; C9-C10-C11-C12 118° | 0.28
3: C1-O2-C3-O4 0°; O2-C3-C5-N6 180°; C9-C10-C11-C12 -62° | 2.03
4: C1-O2-C3-O4 0°; O2-C3-C5-N6 180°; C9-C10-C11-C12 118° | 2.31